Calculated reaction enthalpies from bond strengths (isolated molecules, 298.15 K, bond dissociation enthalpies in kcal/mol, ±0.5 kcal/mol)

CC(=O)c1cnsn1 + BrBr -> Br + CC(=O)c1nsnc1Br: ΔH -5.5 kcal/mol
  broken: H-C in CC(=O)c1cnsn1 114.6, Br-Br in BrBr 46.0
  formed: H-Br in Br 87.2, C-Br in CC(=O)c1nsnc1Br 78.9